Relaxed molecules, computed positions (bohr). Atoms in the order of the SMILES, hydrogens last

## O=C(O)C[C@@H]1C[C@H]1S

Bonds of each atom but hydrogen, with their lengths:
O1: C2 2.272
C2: O1 2.272, O3 2.551, C4 2.846
O3: C2 2.551, H9 1.825
C4: C2 2.846, C5 2.833, H10 2.063, H11 2.063
C5: C4 2.833, C6 2.835, C7 2.831, H12 2.041
C6: C5 2.835, C7 2.847, H13 2.041, H14 2.039
C7: C5 2.831, C6 2.847, S8 3.358, H15 2.042
S8: C7 3.358, H16 2.531

Double bond: O1=C2

atom x y z
O1 0.067 1.896 3.800
C2 1.889 0.856 2.929
O3 4.220 1.081 3.941
C4 1.917 -0.813 0.624
C5 -0.683 -1.218 -0.425
C6 -1.035 -1.731 -3.191
C7 -1.795 0.783 -2.091
S8 -5.076 1.476 -1.906
H9 4.050 2.188 5.382
H10 3.149 0.077 -0.771
H11 2.827 -2.593 1.135
H12 -2.007 -2.124 0.837
H13 0.619 -1.765 -4.386
H14 -2.532 -3.005 -3.734
H15 -0.594 2.372 -2.539
H16 -5.014 2.521 0.398

## C[C@@H]1NC(=O)[C@@H]1CN

Bonds of each atom but hydrogen, with their lengths:
C1: C2 2.856, H9 2.052, H10 2.060, H11 2.061
C2: C1 2.856, N3 2.777, C6 2.949, H12 2.062
N3: C2 2.777, C4 2.573, H13 1.901
C4: N3 2.573, O5 2.279, C6 2.907
O5: C4 2.279
C6: C2 2.949, C4 2.907, C7 2.871, H14 2.058
C7: C6 2.871, N8 2.764, H15 2.062, H16 2.068
N8: C7 2.764, H17 1.913, H18 1.910

Double bond: C4=O5

atom x y z
C1 -0.831 3.276 -1.135
C2 0.635 2.139 1.037
N3 3.205 1.284 0.425
C4 2.797 -1.197 0.970
O5 4.086 -3.067 0.781
C6 0.067 -0.651 1.805
C7 -1.954 -2.165 0.440
N8 -1.224 -2.668 -2.178
H9 -0.877 1.983 -2.728
H10 0.024 5.057 -1.720
H11 -2.764 3.680 -0.545
H12 0.623 3.410 2.661
H13 4.713 2.168 -0.321
H14 -0.148 -0.854 3.842
H15 -3.716 -1.094 0.430
H16 -2.299 -3.889 1.529
H17 0.296 -3.830 -2.201
H18 -2.633 -3.583 -3.087